Reaction energies (computed, gas phase, 298.15 K, from a machine-learned potential, ±4 kJ/mol)

reaction: ΔH (kJ/mol)
CC(=O)N(CC=NO)c1cc(N(CN)C2CCCC2)ncc1C + methane (C) → CC(=O)N(C)c1cc(N(CN)C2CCCC2)ncc1C + CC=NO: 9
CC(=O)N(CC=NO)c1cc(N(CN)C2CCCC2)ncc1C + nitric acid (O[N+](=O)[O-]) → CC(=O)N(CC=NO)c1cc(N(CN)C2CCCC2)nc([N+](=O)[O-])c1C + water (O): -112
CC(=O)N(CC=NO)c1cc(N(CN)C2CCCC2)ncc1C + chlorine (ClCl) → CC(=O)N(CC=NO)c1cc(N(C(N)Cl)C2CCCC2)ncc1C + hydrogen chloride (Cl): -139
CC(=O)N(CC=NO)c1cc(N(CN)C2CCCC2)ncc1C + hydrogen ([H][H]) → CC(=O)N(CCNO)c1cc(N(CN)C2CCCC2)ncc1C: -72
CC(=O)N(CCO)C1CSCN1 + methane (C) → CC(=O)N(C)C1CSCN1 + ethanol (CCO): 22
CC(=O)N(CCO)C1CSCN1 + chlorine (ClCl) → CC(=O)N(CCO)C1CSC(Cl)N1 + hydrogen chloride (Cl): -139
CC(=O)N(CCO)C1CSCN1 + chlorine (ClCl) → CC(=O)N(CCO)C1NCSC1Cl + hydrogen chloride (Cl): -125
CC(=O)N(CCO)C1CSCN1 + methane (C) → ethane (CC) + O=CN(CCO)C1CSCN1: 16
CC(=O)N(CO)c1cc(Sc2ncn[nH]2)ns1 + nitric acid (O[N+](=O)[O-]) → CC(=O)N(CO)c1cc(Sc2nc([N+](=O)[O-])n[nH]2)ns1 + water (O): -99
CC(=O)N(CO)c1cc(Sc2ncn[nH]2)ns1 + chlorine (ClCl) → CC(=O)N(c1cc(Sc2ncn[nH]2)ns1)C(O)Cl + hydrogen chloride (Cl): -125
CC(=O)N(CO)c1cc(Sc2ncn[nH]2)ns1 + methane (C) → ethane (CC) + O=CN(CO)c1cc(Sc2ncn[nH]2)ns1: 37
CC(=O)N(CO)c1cc(Sc2ncn[nH]2)ns1 + water (O) → acetic acid (CC(=O)O) + OCNc1cc(Sc2ncn[nH]2)ns1: 10
CC(=O)N(CO)c1nnnc2cccnc12 → CC(=O)N(C=O)c1nnnc2cccnc12 + hydrogen ([H][H]): 58
CC(=O)N(CO)c1nnnc2cccnc12 + chlorine (ClCl) → CC(=O)N(CO)c1nnnc2cc(Cl)cnc12 + hydrogen chloride (Cl): -116
CC(=O)N(CO)c1nnnc2cccnc12 + chlorine (ClCl) → O=C(CCl)N(CO)c1nnnc2cccnc12 + hydrogen chloride (Cl): -104
CC(=O)N(CO)c1nnnc2cccnc12 + chlorine (ClCl) → CC(=O)N(CO)c1nnnc2c(Cl)ccnc12 + hydrogen chloride (Cl): -110
CC(=O)N(O)C(F)(F)c1nnc(CN)n1C(F)F + chlorine (ClCl) → CC(=O)N(O)C(F)(F)c1nnc(CN)n1C(F)(F)Cl + hydrogen chloride (Cl): -88
CC(=O)N(O)C(F)(F)c1nnc(CN)n1C(F)F + chlorine (ClCl) → NCc1nnc(C(F)(F)N(O)C(=O)CCl)n1C(F)F + hydrogen chloride (Cl): -88
CC(=O)N(O)C(F)(F)c1nnc(CN)n1C(F)F + methane (C) → CC(=O)N(O)C(F)F + Cc1nnc(CN)n1C(F)F: -14
CC(=O)N(O)C(F)(F)c1nnc(CN)n1C(F)F + water (O) → acetic acid (CC(=O)O) + NCc1nnc(C(F)(F)NO)n1C(F)F: -12
CC(=O)N(c1cnncn1)S(=O)(=O)c1ccccc1NN + nitric acid (O[N+](=O)[O-]) → CC(=O)N(c1cnncn1)S(=O)(=O)c1cccc([N+](=O)[O-])c1NN + water (O): -98
CC(=O)N(c1cnncn1)S(=O)(=O)c1ccccc1NN + chlorine (ClCl) → CC(=O)N(c1cnncn1)S(=O)(=O)c1ccc(Cl)cc1NN + hydrogen chloride (Cl): -120
CC(=O)N(c1cnncn1)S(=O)(=O)c1ccccc1NN + chlorine (ClCl) → CC(=O)N(c1ncnnc1Cl)S(=O)(=O)c1ccccc1NN + hydrogen chloride (Cl): -114
CC(=O)N(c1cnncn1)S(=O)(=O)c1ccccc1NN + chlorine (ClCl) → NNc1ccccc1S(=O)(=O)N(C(=O)CCl)c1cnncn1 + hydrogen chloride (Cl): -93
CC(=O)N1CC(C(=O)O)CC2(N)NCOC12 + methane (C) → ethane (CC) + NC12CC(C(=O)O)CN(C=O)C1OCN2: 45
CC(=O)N1CC(C(=O)O)CC2(N)NCOC12 + methylamine (CN) → CNC(=O)C1CN(C(C)=O)C2OCNC2(N)C1 + water (O): -37
CC(=O)N1CC(C(=O)O)CC2(N)NCOC12 + chlorine (ClCl) → NC12CC(C(=O)O)CN(C(=O)CCl)C1OCN2 + hydrogen chloride (Cl): -90
CC(=O)N1CC(C(=O)O)CC2(N)NCOC12 → CC(=O)N1CCCC2(N)NCOC12 + carbon dioxide (O=C=O): -28